Conformers (computed, gas phase, atoms numbered as in the SMILES, hydrogens last, machine-learned potential, ±0.004 eV):

CP(C)C[C@H](N)Cl

| conformer | shape | relative energy (eV) |
| --- | --- | --- |
| 1 | C1-P2-C4-C5 -158°; P2-C4-C5-N6 58°; C4-C5-N6-H17 -56° | 0.000 |
| 2 | C1-P2-C4-C5 -99°; P2-C4-C5-N6 -173°; C4-C5-N6-H17 -58° | 0.043 |
| 3 | C1-P2-C4-C5 -59°; P2-C4-C5-N6 -51°; C4-C5-N6-H17 -53° | 0.049 |
| 4 | C1-P2-C4-C5 70°; P2-C4-C5-N6 -66°; C4-C5-N6-H17 -56° | 0.075 |
| 5 | C1-P2-C4-C5 58°; P2-C4-C5-N6 -149°; C4-C5-N6-H17 -55° | 0.130 |

CO[C@](O)(Cc1cccs1)[C@H]1CO1

| conformer | shape | relative energy (eV) |
| --- | --- | --- |
| 1 | C1-O2-C3-O4 -59°; O2-C3-O4-H17 94°; O2-C3-C5-C6 -177°; C3-C5-C6-C7 -75°; O2-C3-C11-C12 -165°; hydrogen bond O4-H···O13 2.04 Å | 0.000 |
| 2 | C1-O2-C3-O4 58°; O2-C3-O4-H17 76°; O2-C3-C5-C6 -172°; C3-C5-C6-C7 -76°; O2-C3-C11-C12 -157°; hydrogen bond O4-H···O13 2.10 Å | 0.017 |
| 3 | C1-O2-C3-O4 -60°; O2-C3-O4-H17 93°; O2-C3-C5-C6 -68°; C3-C5-C6-C7 73°; O2-C3-C11-C12 -166°; hydrogen bond O4-H···O13 2.05 Å | 0.028 |
| 4 | C1-O2-C3-O4 -60°; O2-C3-O4-H17 -69°; O2-C3-C5-C6 67°; C3-C5-C6-C7 97°; O2-C3-C11-C12 -152° | 0.090 |

CN1CC[C@H]1O[C@H](C=O)c1cccnc1

| conformer | shape | relative energy (eV) |
| --- | --- | --- |
| 1 | C4-C5-O6-C7 159°; C5-O6-C7-C8 -76°; O6-C7-C8-O9 147°; O6-C7-C10-C11 -173° | 0.000 |
| 2 | C4-C5-O6-C7 62°; C5-O6-C7-C8 -132°; O6-C7-C8-O9 157°; O6-C7-C10-C11 -171° | 0.025 |
| 3 | C4-C5-O6-C7 52°; C5-O6-C7-C8 -94°; O6-C7-C8-O9 2°; O6-C7-C10-C11 51° | 0.036 |
| 4 | C4-C5-O6-C7 51°; C5-O6-C7-C8 -94°; O6-C7-C8-O9 5°; O6-C7-C10-C11 -127° | 0.070 |
| 5 | C4-C5-O6-C7 -91°; C5-O6-C7-C8 -167°; O6-C7-C8-O9 -155°; O6-C7-C10-C11 54° | 0.098 |

CN1CC[C@H]1O[C@@H](C=O)c1cccnc1

| conformer | shape | relative energy (eV) |
| --- | --- | --- |
| 1 | C4-C5-O6-C7 56°; C5-O6-C7-C8 68°; O6-C7-C8-O9 -153°; O6-C7-C10-C11 177° | 0.000 |
| 2 | C4-C5-O6-C7 -175°; C5-O6-C7-C8 152°; O6-C7-C8-O9 -158°; O6-C7-C10-C11 -17° | 0.076 |
| 3 | C4-C5-O6-C7 164°; C5-O6-C7-C8 68°; O6-C7-C8-O9 -135°; O6-C7-C10-C11 -13° | 0.098 |
| 4 | C4-C5-O6-C7 163°; C5-O6-C7-C8 68°; O6-C7-C8-O9 -140°; O6-C7-C10-C11 176° | 0.103 |
| 5 | C4-C5-O6-C7 -85°; C5-O6-C7-C8 74°; O6-C7-C8-O9 -136°; O6-C7-C10-C11 -10° | 0.120 |